**Computed conformers (isolated molecules, atoms numbered as in the SMILES, hydrogens last, machine-learned potential, ±0.004 eV)**

CS(=O)(=O)CC#COc1ccccc1:

| conformer | shape | ΔE (eV) |
| --- | --- | --- |
| 1 | C1-S2-C5-C6 -64°; C7-O8-C9-C10 -178° | 0.000 |
| 2 | C1-S2-C5-C6 64°; C7-O8-C9-C10 176° | 0.000 |
| 3 | C1-S2-C5-C6 64°; C7-O8-C9-C10 2° | 0.001 |
| 4 | C1-S2-C5-C6 170°; C7-O8-C9-C10 4° | 0.096 |

CS(=O)(=O)CC#CS:

| conformer | shape | ΔE (eV) |
| --- | --- | --- |
| 1 | C1-S2-C5-C6 58° | 0.000 |
| 2 | C1-S2-C5-C6 -180° | 0.115 |

CS(=O)(=O)CC#C[N+](=O)[O-]:

| conformer | shape | ΔE (eV) |
| --- | --- | --- |
| 1 | C1-S2-C5-C6 -59° | 0.000 |
| 2 | C1-S2-C5-C6 -180° | 0.103 |